Conformers (calculated, gas phase, atoms numbered as in the SMILES, hydrogens last, from a machine-learned potential, ±0.1 kcal/mol)

C[Si](C)(C)ON[C@H]1C[C@@H]2CCC[C@@H]2CS1

{"conformer": "1", "shape": "C1-Si2-O5-N6 -179°; Si2-O5-N6-C7 -147°; O5-N6-C7-C8 75°; N6 on C7 axial; C10 on C9 equatorial; C12 on C13 axial", "relative_energy_kcal_per_mol": 0.00}
{"conformer": "2", "shape": "C1-Si2-O5-N6 -179°; Si2-O5-N6-C7 123°; O5-N6-C7-C8 50°", "relative_energy_kcal_per_mol": 1.43}
{"conformer": "3", "shape": "C1-Si2-O5-N6 60°; Si2-O5-N6-C7 -122°; O5-N6-C7-C8 -179°; N6 on C7 equatorial; C10 on C9 axial; C12 on C13 equatorial", "relative_energy_kcal_per_mol": 2.01}
{"conformer": "4", "shape": "C1-Si2-O5-N6 180°; Si2-O5-N6-C7 138°; O5-N6-C7-C8 -67°; N6 on C7 equatorial; C10 on C9 axial; C12 on C13 equatorial", "relative_energy_kcal_per_mol": 2.45}

N#CC[C@H](C[C@H]1CO1)N=O

{"conformer": "1", "shape": "C2-C3-C4-C5 -55°; C3-C4-C5-C6 -44°; C4-C5-C6-C7 -126°; C3-C4-N9-O10 -5°", "relative_energy_kcal_per_mol": 0.00}
{"conformer": "2", "shape": "C2-C3-C4-C5 -59°; C3-C4-C5-C6 -55°; C4-C5-C6-C7 98°; C3-C4-N9-O10 0°", "relative_energy_kcal_per_mol": 0.12}
{"conformer": "3", "shape": "C2-C3-C4-C5 -178°; C3-C4-C5-C6 67°; C4-C5-C6-C7 -147°; C3-C4-N9-O10 -140°", "relative_energy_kcal_per_mol": 0.37}
{"conformer": "4", "shape": "C2-C3-C4-C5 52°; C3-C4-C5-C6 68°; C4-C5-C6-C7 -138°; C3-C4-N9-O10 -150°", "relative_energy_kcal_per_mol": 0.59}
{"conformer": "5", "shape": "C2-C3-C4-C5 -61°; C3-C4-C5-C6 175°; C4-C5-C6-C7 -139°; C3-C4-N9-O10 -130°", "relative_energy_kcal_per_mol": 0.70}